**Calculated geometry (gas phase, Å, at the energy minimum)**

26
C11H12N2S
H 3.0918 -1.3271 -1.3606
H -0.2153 0.4622 -3.0117
C -0.1330 -0.3442 -2.2780
H 1.5998 -1.2822 -3.2678
N -1.2664 -3.3188 -0.9143
C -0.0664 1.4468 -0.6439
H 1.8126 -0.5158 -0.3040
H 0.4315 2.9730 0.6578
H -0.8476 -1.8437 -3.6738
H 0.6785 2.7671 3.2187
S -0.9751 -0.2059 2.0661
C 2.0995 -0.9110 -1.2691
C 1.2739 -0.8849 -2.3119
H -0.5524 -0.4939 -0.2647
C -0.1779 1.3178 1.8717
H -1.1812 -0.9859 4.3639
C -1.1403 -1.4208 -2.7136
C -0.8050 -0.1719 3.7687
H -2.1276 -0.9740 -2.8165
C -0.1803 0.9702 4.1822
H 0.0187 1.1931 5.2189
C 0.1747 1.8189 3.1045
C 0.0705 1.9559 0.5962
H 0.1837 2.0761 -1.4881
C -1.2201 -2.4999 -1.7288
N -0.5465 0.1987 -1.0022
SMILES: C=C[C@@H](CC#N)N/C=C\c1cccs1